Computed forces (±0.009 eV/Å), one bond to hydrogen stretched or pressed. Atoms in the order of the SMILES, hydrogens last

molecule                              bond     relaxed length (Å)  length (Å)  force on H, away from its neighbour (eV/Å)  energy above the relaxed shape (eV)
C=CC/C=C\OCC                          C7–H17   1.094               1.313       -3.745                                      0.508
CC(=O)C[C@H]1C=C(OC(C)=O)C1           C10–H20  1.087               1.197       -2.684                                      0.162
CC(=O)CCOCC(C)(C)C                    C9–H21   1.090               1.417       -4.436                                      0.982
Nc1ccc(/C=C/C=N/C=O)cc1               C13–H23  1.082               1.407       -4.728                                      1.038
CC(=O)O[C@H]1C(=O)N[C@@H]1S(C)(=O)=O  C9–H19   1.089               0.958       6.422                                       0.370
CO[C@](O)(CC(=O)O)c1ccc(N)cc1         C5–H20   1.085               0.955       6.524                                       0.374